Vibrations (calculated, isolated molecules, harmonic):

C=CC(=O)CCC(=O)SC, C7H10O2S

Frequencies (harmonic, cm-1): 30, 41, 62, 111, 116, 124, 177, 209, 263, 308, 370, 413, 495, 519, 538, 578, 651, 741, 757, 768, 943, 966, 973, 980, 984, 998, 1026, 1033, 1092, 1200, 1225, 1262, 1306, 1355, 1382, 1407, 1448, 1454, 1460, 1468, 1480, 1668, 1739, 1742, 3051, 3059, 3065, 3102, 3116, 3158, 3166, 3167, 3188, 3250
Zero-point energy: 414 kJ/mol
Entropy at 298.15 K (vibrations below 60 cm^-1 counted as 60): 453.0 J/(mol K)
Rotational constants (GHz): 2.839, 0.528, 0.526

C=CC(=O)CCC(=O)[SiH3], C6H10O2Si

Frequencies (harmonic, cm-1): 41, 47, 90, 122, 144, 173, 215, 255, 322, 392, 419, 446, 533, 568, 629, 636, 660, 747, 781, 912, 926, 952, 964, 978, 978, 1009, 1016, 1025, 1108, 1190, 1210, 1252, 1307, 1364, 1393, 1450, 1460, 1476, 1666, 1695, 1725, 2250, 2264, 2289, 3048, 3056, 3095, 3114, 3159, 3189, 3250
Zero-point energy: 377 kJ/mol
Entropy at 298.15 K (vibrations below 60 cm^-1 counted as 60): 431.0 J/(mol K)
Rotational constants (GHz): 2.777, 0.763, 0.680

C=CC(=O)CCC(=O)c1ccc([N+](=O)[O-])cc1, C12H11NO4

Frequencies (harmonic, cm-1): 14, 30, 36, 55, 74, 92, 121, 125, 195, 233, 254, 263, 304, 349, 410, 415, 426, 454, 509, 531, 540, 564, 592, 636, 645, 695, 714, 754, 775, 781, 853, 867, 878, 956, 973, 975, 991, 996, 1009, 1013, 1025, 1034, 1084, 1120, 1132, 1194, 1197, 1220, 1245, 1278, 1307, 1323, 1346, 1384, 1390, 1410, 1438, 1449, 1454, 1461, 1530, 1587, 1648, 1654, 1669, 1738, 1751, 3043, 3059, 3104, 3115, 3159, 3188, 3208, 3214, 3237, 3237, 3250
Zero-point energy: 556 kJ/mol
Entropy at 298.15 K (vibrations below 60 cm^-1 counted as 60): 532.3 J/(mol K)
Rotational constants (GHz): 1.677, 0.169, 0.166